Enthalpies of isomers of C8H13NOS, calculated (isolated molecules, 298.15 K, ±0.2 kcal/mol):

| isomer | ΔH relative to the lowest isomer listed (kcal/mol) |
| --- | --- |
| C=C[C@H](CC)S/C=C\C(N)=O | 2.1 |
| C=C[C@H](CC)S/C=C/C(N)=O | 0.0 |